**Calculated isomers (isolated molecules, 298.15 K)**

C8H15ClS (±0.2 kcal/mol)

isomer                       ΔH relative to the lowest isomer listed (kcal/mol)
CC(C)(C)[C@@H]1CSC[C@H]1Cl   0.0
CC(C)(C)[C@@H]1CSC[C@@H]1Cl  0.0

C6H15N3O2S (±0.2 kcal/mol)

isomer                          ΔH relative to the lowest isomer listed (kcal/mol)
NN[C@@H]1CCCC[C@H]1S(N)(=O)=O   0.0
NN[C@@H]1CCCC[C@@H]1S(N)(=O)=O  0.6

C5H12N4O3S (±0.2 kcal/mol)

isomer                                ΔH relative to the lowest isomer listed (kcal/mol)
NC(=O)[C@@H]1C[C@@H](S(N)(=O)=O)NCN1  0.0
NC(=O)[C@@H]1C[C@H](S(N)(=O)=O)NCN1   3.0

C10H10F2OS (±0.6 kcal/mol)

isomer                             ΔH relative to the lowest isomer listed (kcal/mol)
O=C(CCF)SCc1ccc(F)cc1              0.0
O=C(Cc1ccc(F)cc1)SCCF              0.2
O=C1[C@@H](c2cccs2)CC[C@@H]1C(F)F  0.3
FCCOC(=S)Cc1ccc(F)cc1              13.9
C[S@@](=O)/C=C/c1cccc(C(F)F)c1     26.2

C14H17Cl2NO4S (±0.3 kcal/mol)

isomer                                                   ΔH relative to the lowest isomer listed (kcal/mol)
O=S(=O)(c1c(O)ncc(Cl)c1Cl)[C@@H]1CC[C@H]2OCCC[C@@H]2C1   0.0
O=S(=O)(c1c(O)ncc(Cl)c1Cl)[C@@H]1CC[C@@H]2OCCC[C@H]2C1   3.2
O=S(=O)(c1c(O)ncc(Cl)c1Cl)[C@@H]1CC[C@H]2OCCC[C@H]2C1    3.8
O=S(=O)(c1c(O)ncc(Cl)c1Cl)[C@@H]1CC[C@@H]2OCCC[C@@H]2C1  6.8

C18H24FNO3 (±0.3 kcal/mol)

isomer                                                       ΔH relative to the lowest isomer listed (kcal/mol)
C[C@@H]1N[C@@H]2C[C@](F)(OC(=O)c3ccccc3)CC[C@H]2C[C@H]1CO    0.0
C[C@@H]1N[C@H]2C[C@@](F)(OC(=O)c3ccccc3)CC[C@@H]2C[C@H]1CO   0.4
C[C@@H]1N[C@@H]2C[C@@](F)(OC(=O)c3ccccc3)CC[C@H]2C[C@@H]1CO  3.3
C[C@@H]1N[C@H]2C[C@@](F)(OC(=O)c3ccccc3)CC[C@H]2C[C@@H]1CO   4.4

C8H8N2O3S (±0.2 kcal/mol)

isomer                            ΔH relative to the lowest isomer listed (kcal/mol)
O=[N+]([O-])c1ccc(C/C(S)=N/O)cc1  0.0
O=[N+]([O-])c1ccc(C/C(S)=N\O)cc1  3.5

C12H13ClO3 (±0.7 kcal/mol)

isomer                                 ΔH relative to the lowest isomer listed (kcal/mol)
CC(=O)O[C@@H](Cc1ccc(Cl)cc1)C(C)=O     0.0
O=C1OC[C@@H](CCO)[C@@H]1c1ccc(Cl)cc1   6.1
CC(=O)O[C@@H](Cc1ccc(Cl)cc1)[C@H]1CO1  28.2
O=C(/C=C/[C@@H](O)c1ccc(Cl)cc1)CCO     28.5
C=C[C@@H](CCl)OC(=O)COc1ccccc1         31.0
C=C[C@@H](OC(=O)COC)c1ccc(Cl)cc1       34.5
COc1ccc([C@@H](O)/C=C/C(=O)CCl)cc1     39.3
COCC(=O)/C=C\[C@@H](O)c1ccc(Cl)cc1     42.8